# Computed enthalpies of homolysis (gas phase, 298.15 K, some bonds left out, from a machine-learned potential, ±2 kJ/mol)

## O=CC(C=CC1CO1)[N+](=O)[O-]

bond  radicals formed                      enthalpy of homolysis (kJ/mol)
C-C   [CH]=O + O=[N+]([O-])[CH]C=CC1CO1    259
C-C   O=C[CH][N+](=O)[O-] + [CH]=CC1CO1    400
C-C   [CH]=CC(C=O)[N+](=O)[O-] + [CH]1CO1  457
C-H   O=[C]C(C=CC1CO1)[N+](=O)[O-] + [H]   380
C-H   O=C[C](C=CC1CO1)[N+](=O)[O-] + [H]   327
C-H   O=CC([C]=CC1CO1)[N+](=O)[O-] + [H]   471
C-H   O=CC(C=[C]C1CO1)[N+](=O)[O-] + [H]   462
C-H   O=CC(C=C[C]1CO1)[N+](=O)[O-] + [H]   383
C-H   O=CC(C=CC1[CH]O1)[N+](=O)[O-] + [H]  440
C-N   O=C[CH]C=CC1CO1 + O=[N+][O-]         146

## O=CC(C=CCCO)B(O)O

bond  radicals formed               enthalpy of homolysis (kJ/mol)
C-C   [CH]=O + OCCC=C[CH]B(O)O      281
C-C   O=C[CH]B(O)O + [CH]=CCCO      368
C-C   [CH]=CC(C=O)B(O)O + [CH2]CO   424
C-C   [CH2]C=CC(C=O)B(O)O + [CH2]O  301
C-B   O=C[CH]C=CCCO + O[B]O         354
B-O   O=CC([B]O)C=CCCO + [OH]       634
C-H   O=[C]C(C=CCCO)B(O)O + [H]     376
C-H   O=C[C](C=CCCO)B(O)O + [H]     309
C-H   O=CC([C]=CCCO)B(O)O + [H]     454
C-H   O=CC(C=[C]CCO)B(O)O + [H]     455
C-H   O=CC(C=C[CH]CO)B(O)O + [H]    357
C-H   O=CC(C=CC[CH]O)B(O)O + [H]    388
O-H   [O]CCC=CC(C=O)B(O)O + [H]     438
O-H   [O]B(O)C(C=O)C=CCCO + [H]     493

## O=CC(C=CCF)c1ccco1

bond  radicals formed               enthalpy of homolysis (kJ/mol)
C-C   [CH]=O + FCC=C[CH]c1ccco1     242
C-C   O=C[CH]c1ccco1 + [CH]=CCF     324
C-C   [CH]=CC(C=O)c1ccco1 + [CH2]F  430
C-F   [CH2]C=CC(C=O)c1ccco1 + [F]   405
C-C   O=C[CH]C=CCF + [c]1ccco1      377
C-H   O=[C]C(C=CCF)c1ccco1 + [H]    377
C-H   O=C[C](C=CCF)c1ccco1 + [H]    303
C-H   O=CC([C]=CCF)c1ccco1 + [H]    460
C-H   O=CC(C=[C]CF)c1ccco1 + [H]    463
C-H   O=CC(C=C[CH]F)c1ccco1 + [H]   352
C-H   O=CC(C=CCF)c1[c]cco1 + [H]    502
C-H   O=CC(C=CCF)c1c[c]co1 + [H]    502
C-H   O=CC(C=CCF)c1cc[c]o1 + [H]    502

## O=CC(C=CCl)CCO

bond  radicals formed            enthalpy of homolysis (kJ/mol)
C-C   [CH]=O + OCC[CH]C=CCl      289
C-C   O=C[CH]CCO + [CH]=CCl      385
C-Cl  [CH]=CC(C=O)CCO + [Cl]     404
C-C   O=C[CH]C=CCl + [CH2]CO     293
C-C   [CH2]C(C=O)C=CCl + [CH2]O  372
C-O   [CH2]CC(C=O)C=CCl + [OH]   402
C-H   O=[C]C(C=CCl)CCO + [H]     376
C-H   O=C[C](C=CCl)CCO + [H]     332
C-H   O=CC([C]=CCl)CCO + [H]     461
C-H   O=CC(C=[C]Cl)CCO + [H]     460
C-H   O=CC([CH]CO)C=CCl + [H]    421
C-H   O=CC(C=CCl)C[CH]O + [H]    401
O-H   [O]CCC(C=O)C=CCl + [H]     444

## O=CC(C=CCl)c1ccco1

bond  radicals formed             enthalpy of homolysis (kJ/mol)
C-C   [CH]=O + ClC=C[CH]c1ccco1   240
C-C   O=C[CH]c1ccco1 + [CH]=CCl   328
C-Cl  [CH]=CC(C=O)c1ccco1 + [Cl]  402
C-C   O=C[CH]C=CCl + [c]1ccco1    373
C-H   O=[C]C(C=CCl)c1ccco1 + [H]  378
C-H   O=C[C](C=CCl)c1ccco1 + [H]  297
C-H   O=CC([C]=CCl)c1ccco1 + [H]  463
C-H   O=CC(C=[C]Cl)c1ccco1 + [H]  459
C-H   O=CC(C=CCl)c1[c]cco1 + [H]  504
C-H   O=CC(C=CCl)c1c[c]co1 + [H]  502
C-H   O=CC(C=CCl)c1cc[c]o1 + [H]  503

## O=CC(C=CO)CO

bond  radicals formed         enthalpy of homolysis (kJ/mol)
C-C   [CH]=O + OC=C[CH]CO     288
C-C   O=C[CH]CO + [CH]=CO     408
C-O   [CH]=CC(C=O)CO + [OH]   473
C-C   O=C[CH]C=CO + [CH2]O    253
C-O   [CH2]C(C=O)C=CO + [OH]  410
C-H   O=[C]C(C=CO)CO + [H]    382
C-H   O=C[C](C=CO)CO + [H]    312
C-H   O=CC([C]=CO)CO + [H]    464
C-H   O=CC(C=[C]O)CO + [H]    458
O-H   [O]C=CC(C=O)CO + [H]    371
C-H   O=CC([CH]O)C=CO + [H]   406
O-H   [O]CC(C=O)C=CO + [H]    455

## O=CC(C=CO)c1ccc(Cl)cc1

bond  radicals formed                  enthalpy of homolysis (kJ/mol)
C-C   [CH]=O + OC=C[CH]c1ccc(Cl)cc1    258
C-C   O=C[CH]c1ccc(Cl)cc1 + [CH]=CO    358
C-O   [CH]=CC(C=O)c1ccc(Cl)cc1 + [OH]  470
C-C   O=C[CH]C=CO + Clc1cc[c]cc1       307
C-Cl  O=CC(C=CO)c1cc[c]cc1 + [Cl]      406
C-H   O=[C]C(C=CO)c1ccc(Cl)cc1 + [H]   381
C-H   O=C[C](C=CO)c1ccc(Cl)cc1 + [H]   283
C-H   O=CC([C]=CO)c1ccc(Cl)cc1 + [H]   465
C-H   O=CC(C=[C]O)c1ccc(Cl)cc1 + [H]   460
O-H   [O]C=CC(C=O)c1ccc(Cl)cc1 + [H]   354
C-H   O=CC(C=CO)c1[c]cc(Cl)cc1 + [H]   474
C-H   O=CC(C=CO)c1c[c]c(Cl)cc1 + [H]   480

## O=CC(C=CS)OC(F)(F)F

bond  radicals formed               enthalpy of homolysis (kJ/mol)
C-C   [CH]=O + FC(F)(F)O[CH]C=CS    267
C-C   O=C[CH]OC(F)(F)F + [CH]=CS    380
C-S   [CH]=CC(C=O)OC(F)(F)F + [SH]  369
C-O   O=C[CH]C=CS + [O]C(F)(F)F     306
C-O   [O]C(C=O)C=CS + F[C](F)F      434
C-F   O=CC(C=CS)O[C](F)F + [F]      535
C-H   O=[C]C(C=CS)OC(F)(F)F + [H]   381
C-H   O=C[C](C=CS)OC(F)(F)F + [H]   319
C-H   O=CC([C]=CS)OC(F)(F)F + [H]   466
C-H   O=CC(C=[C]S)OC(F)(F)F + [H]   444
S-H   O=CC(C=C[S])OC(F)(F)F + [H]   346